# Conformers (calculated, isolated molecules, atoms numbered as in the SMILES, hydrogens last, ±0.1 kcal/mol)

## CC(C)(C)COC(=S)CCc1ccccc1

{"conformer": "1", "shape": "C1-C2-C5-O6 -61°; C2-C5-O6-C7 178°; C5-O6-C7-S8 2°; O6-C7-C9-C10 102°; C7-C9-C10-C11 -59°", "energy_above_the_lowest_kcal_per_mol": 0.00}
{"conformer": "2", "shape": "C1-C2-C5-O6 61°; C2-C5-O6-C7 180°; C5-O6-C7-S8 0°; O6-C7-C9-C10 58°; C7-C9-C10-C11 59°", "energy_above_the_lowest_kcal_per_mol": 1.41}
{"conformer": "3", "shape": "C1-C2-C5-O6 -61°; C2-C5-O6-C7 -180°; C5-O6-C7-S8 1°; O6-C7-C9-C10 77°; C7-C9-C10-C11 -178°", "energy_above_the_lowest_kcal_per_mol": 1.83}

## CC#CN[C@@H](Cl)C(=O)O

{"conformer": "1", "shape": "C3-N4-C5-Cl6 65°; N4-C5-C7-O8 -27°; C5-C7-O9-H15 177°", "energy_above_the_lowest_kcal_per_mol": 0.00}
{"conformer": "2", "shape": "C3-N4-C5-Cl6 158°; N4-C5-C7-O8 -25°; C5-C7-O9-H15 178°", "energy_above_the_lowest_kcal_per_mol": 3.45}
{"conformer": "3", "shape": "C3-N4-C5-Cl6 64°; N4-C5-C7-O8 0°; C5-C7-O9-H15 15°", "energy_above_the_lowest_kcal_per_mol": 3.47}
{"conformer": "4", "shape": "C3-N4-C5-Cl6 170°; N4-C5-C7-O8 138°; C5-C7-O9-H15 -179°", "energy_above_the_lowest_kcal_per_mol": 4.32}
{"conformer": "5", "shape": "C3-N4-C5-Cl6 -58°; N4-C5-C7-O8 -153°; C5-C7-O9-H15 -10°; hydrogen bond O9-H···N4 2.08 Å", "energy_above_the_lowest_kcal_per_mol": 5.17}

15
CC#CN[C@@H](Cl)C(=O)O conformer 1, 0.00 kcal/mol
C 2.432 -2.039 -1.585
C 1.448 -1.376 -0.735
C 0.627 -0.841 -0.035
N -0.260 -0.194 0.763
C -0.857 0.983 0.280
Cl -1.951 0.740 -1.172
C -1.763 1.549 1.352
O -2.286 0.879 2.200
O -1.912 2.871 1.225
H 2.430 -1.600 -2.581
H 3.436 -1.950 -1.174
H 2.197 -3.097 -1.687
H -0.890 -0.773 1.299
H -0.116 1.697 -0.057
H -2.534 3.151 1.909

15
CC#CN[C@@H](Cl)C(=O)O conformer 2, 3.45 kcal/mol
C -1.818 1.039 -2.442
C -0.679 0.800 -1.560
C 0.269 0.625 -0.837
N 1.360 0.385 -0.057
C 1.284 -0.818 0.715
Cl 2.924 -1.367 1.168
C 0.535 -0.627 2.027
O 0.439 0.428 2.590
O 0.009 -1.776 2.467
H -1.693 0.528 -3.395
H -2.746 0.695 -1.989
H -1.916 2.105 -2.641
H 1.619 1.176 0.519
H 0.830 -1.604 0.122
H -0.416 -1.588 3.314

15
CC#CN[C@@H](Cl)C(=O)O conformer 3, 3.47 kcal/mol
C 2.037 0.415 2.795
C 1.209 0.533 1.599
C 0.517 0.642 0.619
N -0.229 0.730 -0.507
C -0.718 -0.429 -1.104
Cl -1.923 -1.389 -0.069
C -1.456 -0.080 -2.394
O -1.558 1.045 -2.785
O -1.956 -1.119 -3.071
H 3.089 0.578 2.568
H 1.930 -0.576 3.233
H 1.730 1.145 3.542
H -0.790 1.557 -0.647
H 0.076 -1.151 -1.272
H -1.959 -1.901 -2.506

15
CC#CN[C@@H](Cl)C(=O)O conformer 4, 4.32 kcal/mol
C -0.501 -2.257 2.081
C 0.126 -1.178 1.323
C 0.666 -0.294 0.707
N 1.236 0.758 0.052
C 0.283 1.699 -0.474
Cl 1.141 3.150 -1.044
C -0.551 1.190 -1.643
O -1.726 1.391 -1.764
O 0.194 0.489 -2.512
H 0.076 -3.174 1.972
H -1.509 -2.451 1.719
H -0.556 -2.015 3.140
H 1.913 0.477 -0.644
H -0.400 1.999 0.314
H -0.395 0.216 -3.227

## CN(/C=C/C1CC1)Cc1ccc(F)cc1

{"conformer": "1", "shape": "C1-N2-C3-C4 6°; C3-C4-C5-C6 145°; C1-N2-C8-C9 58°; N2-C8-C9-C10 -129°", "energy_above_the_lowest_kcal_per_mol": 0.00}
{"conformer": "2", "shape": "C1-N2-C3-C4 -9°; C3-C4-C5-C6 -104°; C1-N2-C8-C9 67°; N2-C8-C9-C10 43°", "energy_above_the_lowest_kcal_per_mol": 0.05}
{"conformer": "3", "shape": "C1-N2-C3-C4 9°; C3-C4-C5-C6 -98°; C1-N2-C8-C9 -67°; N2-C8-C9-C10 131°", "energy_above_the_lowest_kcal_per_mol": 0.16}
{"conformer": "4", "shape": "C1-N2-C3-C4 6°; C3-C4-C5-C6 33°; C1-N2-C8-C9 58°; N2-C8-C9-C10 -126°", "energy_above_the_lowest_kcal_per_mol": 0.22}
{"conformer": "5", "shape": "C1-N2-C3-C4 -7°; C3-C4-C5-C6 28°; C1-N2-C8-C9 -61°; N2-C8-C9-C10 103°", "energy_above_the_lowest_kcal_per_mol": 0.26}

## CN(/C=C\C1CC1)Cc1ccc(F)cc1

{"conformer": "1", "shape": "C1-N2-C3-C4 -168°; C3-C4-C5-C6 162°; C1-N2-C8-C9 75°; N2-C8-C9-C10 33°", "energy_above_the_lowest_kcal_per_mol": 0.00}
{"conformer": "2", "shape": "C1-N2-C3-C4 -170°; C3-C4-C5-C6 167°; C1-N2-C8-C9 76°; N2-C8-C9-C10 -154°", "energy_above_the_lowest_kcal_per_mol": 0.04}
{"conformer": "3", "shape": "C1-N2-C3-C4 -167°; C3-C4-C5-C6 -76°; C1-N2-C8-C9 61°; N2-C8-C9-C10 57°", "energy_above_the_lowest_kcal_per_mol": 1.32}
{"conformer": "4", "shape": "C1-N2-C3-C4 -10°; C3-C4-C5-C6 76°; C1-N2-C8-C9 67°; N2-C8-C9-C10 -131°", "energy_above_the_lowest_kcal_per_mol": 1.61}